## Reaction enthalpies from bond strengths, computed (isolated molecules, 298.15 K, bond dissociation enthalpies in kJ/mol, ±2 kJ/mol)

CC(=O)Nc1cocc1C(C)(C)C + hydrogen fluoride, F → CC(=O)Nc1cocc1F + isobutane, CC(C)C
Broken: C-C in CC(=O)Nc1cocc1C(C)(C)C 445.1, F-H in hydrogen fluoride, F 570.3
Formed: C-F in CC(=O)Nc1cocc1F 532.1, C-H in isobutane, CC(C)C 404.9
ΔH = 1015.4 - 937.0 = 78.4 kJ/mol

NCCC(=O)CBr + chloromethane, CCl → CCC(=O)CBr + NCCl
Broken: C-C in NCCC(=O)CBr 325.5, C-Cl in chloromethane, CCl 349.7
Formed: C-C in CCC(=O)CBr 352.2, C-Cl in NCCl 342.8
ΔH = 675.2 - 695.0 = -19.8 kJ/mol